Reaction enthalpies from bond strengths, computed (isolated molecules, 298.15 K, bond dissociation enthalpies in kJ/mol, machine-learned potential, ±2 kJ/mol):

COc1nncnc1CO + Cl (hydrogen chloride) → OCc1ncnnc1Cl + CO (methanol); broken C-O in COc1nncnc1CO 443, Cl-H in Cl (hydrogen chloride) 431; formed C-Cl in OCc1ncnnc1Cl 386, O-H in CO (methanol) 438; ΔH 874 - 824 = 50 kJ/mol

COc1nnns1 + S (hydrogen sulfide) → Sc1nnns1 + CO (methanol); broken C-O in COc1nnns1 449, S-H in S (hydrogen sulfide) 380; formed C-S in Sc1nnns1 380, O-H in CO (methanol) 438; ΔH 829 - 818 = 11 kJ/mol